Conformers, computed (isolated molecules, atoms numbered as in the SMILES, hydrogens last, ±0.1 kcal/mol):

**O=[N+]([O-])COCF**

conformer: shape, energy above the lowest (kcal/mol)
1: O1-N2-C4-O5 172°; N2-C4-O5-C6 82°; C4-O5-C6-F7 70°, 0.00
2: O1-N2-C4-O5 167°; N2-C4-O5-C6 -92°; C4-O5-C6-F7 63°, 2.33
3: O1-N2-C4-O5 -90°; N2-C4-O5-C6 -179°; C4-O5-C6-F7 180°, 10.17

**O=[N+]([O-])COCc1ccc(C(F)(F)F)cc1**

1: O1-N2-C4-O5 3°; N2-C4-O5-C6 -78°; C4-O5-C6-C7 -64°; O5-C6-C7-C8 123°; C9-C10-C11-F12 14°, 0.00
2: O1-N2-C4-O5 -179°; N2-C4-O5-C6 -77°; C4-O5-C6-C7 -63°; O5-C6-C7-C8 121°; C9-C10-C11-F12 146°, 0.02
3: O1-N2-C4-O5 -180°; N2-C4-O5-C6 -77°; C4-O5-C6-C7 -167°; O5-C6-C7-C8 -141°; C9-C10-C11-F12 81°, 0.88
4: O1-N2-C4-O5 163°; N2-C4-O5-C6 -89°; C4-O5-C6-C7 67°; O5-C6-C7-C8 -102°; C9-C10-C11-F12 146°, 1.62

**O=[N+]([O-])COCc1ccccc1**

1: O1-N2-C4-O5 -1°; N2-C4-O5-C6 -75°; C4-O5-C6-C7 -56°; O5-C6-C7-C8 115°, 0.00
2: O1-N2-C4-O5 -179°; N2-C4-O5-C6 -80°; C4-O5-C6-C7 166°; O5-C6-C7-C8 112°, 0.79
3: O1-N2-C4-O5 -162°; N2-C4-O5-C6 89°; C4-O5-C6-C7 -65°; O5-C6-C7-C8 101°, 1.80
4: O1-N2-C4-O5 -87°; N2-C4-O5-C6 -74°; C4-O5-C6-C7 -172°; O5-C6-C7-C8 -90°, 3.27
5: O1-N2-C4-O5 -87°; N2-C4-O5-C6 174°; C4-O5-C6-C7 64°; O5-C6-C7-C8 51°, 5.44

**O=[N+]([O-])c1ccc(COCC2CC2)cc1**

1: O1-N2-C4-C5 -1°; C6-C7-C8-O9 144°; C7-C8-O9-C10 -73°; C8-O9-C10-C11 174°; O9-C10-C11-C12 -84°, 0.00
2: O1-N2-C4-C5 0°; C6-C7-C8-O9 -7°; C7-C8-O9-C10 179°; C8-O9-C10-C11 177°; O9-C10-C11-C12 151°, 0.17
3: O1-N2-C4-C5 1°; C6-C7-C8-O9 141°; C7-C8-O9-C10 -72°; C8-O9-C10-C11 176°; O9-C10-C11-C12 82°, 0.32
4: O1-N2-C4-C5 -179°; C6-C7-C8-O9 31°; C7-C8-O9-C10 89°; C8-O9-C10-C11 -68°; O9-C10-C11-C12 161°, 0.61
5: O1-N2-C4-C5 -179°; C6-C7-C8-O9 40°; C7-C8-O9-C10 71°; C8-O9-C10-C11 -176°; O9-C10-C11-C12 -36°, 0.80

**O=[N+]([O-])c1ccc(COCCCl)cc1**

1: O1-N2-C4-C5 0°; C6-C7-C8-O9 31°; C7-C8-O9-C10 72°; C8-O9-C10-C11 -173°; O9-C10-C11-Cl12 69°, 0.00
2: O1-N2-C4-C5 -1°; C6-C7-C8-O9 133°; C7-C8-O9-C10 -70°; C8-O9-C10-C11 178°; O9-C10-C11-Cl12 180°, 0.38
3: O1-N2-C4-C5 -180°; C6-C7-C8-O9 1°; C7-C8-O9-C10 179°; C8-O9-C10-C11 179°; O9-C10-C11-Cl12 180°, 0.47
4: O1-N2-C4-C5 -1°; C6-C7-C8-O9 -29°; C7-C8-O9-C10 172°; C8-O9-C10-C11 -176°; O9-C10-C11-Cl12 67°, 0.65
5: O1-N2-C4-C5 -179°; C6-C7-C8-O9 46°; C7-C8-O9-C10 69°; C8-O9-C10-C11 176°; O9-C10-C11-Cl12 -69°, 0.74

**O=[N+]([O-])c1ccc(COCO)cc1**

1: O1-N2-C4-C5 -1°; C6-C7-C8-O9 127°; C7-C8-O9-C10 -71°; C8-O9-C10-O11 -67°; O9-C10-O11-H20 -66°, 0.00
2: O1-N2-C4-C5 1°; C6-C7-C8-O9 167°; C7-C8-O9-C10 178°; C8-O9-C10-O11 67°; O9-C10-O11-H20 67°, 0.10
3: O1-N2-C4-C5 179°; C6-C7-C8-O9 -133°; C7-C8-O9-C10 91°; C8-O9-C10-O11 -62°; O9-C10-O11-H20 -64°, 1.04
4: O1-N2-C4-C5 -178°; C6-C7-C8-O9 -114°; C7-C8-O9-C10 97°; C8-O9-C10-O11 -61°; O9-C10-O11-H20 -64°, 1.25